# Calculated reaction enthalpies from bond strengths (gas phase, 298.15 K, bond dissociation enthalpies in kcal/mol, from a machine-learned potential, ±0.5 kcal/mol)

NC(=O)CCC(=O)c1ccc(C(F)(F)F)cc1 + OO -> O=C(CCO)c1ccc(C(F)(F)F)cc1 + NC(=O)O: ΔH -66.2 kcal/mol
  broken: C-C in NC(=O)CCC(=O)c1ccc(C(F)(F)F)cc1 89.1, O-O in OO 50.1
  formed: C-O in O=C(CCO)c1ccc(C(F)(F)F)cc1 96.2, C-O in NC(=O)O 109.2

NC(=O)CCC(N)=O + Br -> NBr + NC(=O)CCC=O: ΔH 45.4 kcal/mol
  broken: N-C in NC(=O)CCC(N)=O 100.6, Br-H in Br 87.2
  formed: N-Br in NBr 52.1, C-H in NC(=O)CCC=O 90.3

NCC(=O)CCC(=O)Cl + F -> O=C(F)Cl + CCC(=O)CN: ΔH 10.3 kcal/mol
  broken: C-C in NCC(=O)CCC(=O)Cl 88.2, F-H in F 136.3
  formed: C-F in O=C(F)Cl 112.5, C-H in CCC(=O)CN 101.7